Geometry, computed (gas phase, Å, at the energy minimum)

CO/C(Cc1ccc([N+](=O)[O-])cc1)=N\CC(N)=O, C11H13N3O4

Rotational constants (GHz): 0.820, 0.170, 0.153

31
C11H13N3O4
C 2.3007 0.2903 -3.8371
O 0.3601 2.7065 4.6805
C -0.7695 1.3391 3.2099
N 0.4976 -0.1582 -2.2046
H 0.6597 1.2621 0.1608
H 0.9644 2.2963 2.4081
O -1.3939 1.6609 5.4044
H -0.2903 -2.2773 1.0274
H -1.7445 0.3257 -1.3165
H -2.5291 0.2918 3.8191
O 0.5990 -1.9693 -0.8340
H -0.9580 -3.2485 -0.3136
C -1.8460 0.4908 3.0087
H 0.6545 -3.6055 0.3274
N 1.5264 1.3560 -4.1326
H 0.6561 1.4765 -3.6480
C -1.1107 0.1870 0.7219
H -2.8405 -0.7517 1.5803
H 2.5364 -0.6625 -1.9634
C -0.0378 1.0472 0.9593
C 1.7701 -0.6136 -2.7396
C -1.3162 -0.4194 -0.6488
H 1.8171 1.9772 -4.8632
C -2.0074 -0.0838 1.7553
C 0.1409 1.6300 2.2062
O 3.3575 0.0415 -4.3870
C -0.0281 -0.8582 -1.2867
N -0.5869 1.9491 4.5331
H 1.6943 -1.6188 -3.1580
C -0.0540 -2.8139 0.1107
H -2.0217 -1.2471 -0.5801

CO/C(Cc1ccc([N+](=O)[O-])cc1)=N/CCl, C10H11ClN2O3

Rotational constants (GHz): 0.822, 0.228, 0.192

27
C10H11ClN2O3
C -0.4573 0.7854 -0.0087
C -0.5647 1.4768 -1.2146
N -3.4524 -0.2504 -2.8119
H -3.0387 -1.3922 -0.4542
O -3.4917 0.3800 -3.8581
C -1.5467 1.1469 -2.1403
H 1.0805 -1.9345 4.0244
C 1.5906 -1.6942 3.0986
C 0.6118 1.1582 0.9919
H -1.6424 1.6698 -3.0787
H -1.2762 -0.7895 1.1996
H 1.2883 1.8929 0.5603
H 2.6431 -1.4895 3.2741
C 2.8054 -0.0745 -0.4026
Cl 3.8528 1.3805 -0.1964
O 0.9350 -0.5234 2.6000
H 1.5047 -2.5076 2.3825
N 2.3805 -0.6111 0.8553
C 1.4029 -0.0444 1.4393
O -4.2116 -1.1615 -2.5168
C -1.3533 -0.2507 0.2650
C -2.4157 0.1125 -1.8379
C -2.3387 -0.5951 -0.6475
H 0.1270 2.2793 -1.4341
H 1.9882 0.2370 -1.0513
H 0.1526 1.5997 1.8757
H 3.4259 -0.8000 -0.9135